# Bond lengths and angles (calculated, isolated molecules, atoms numbered as in the SMILES, hydrogens last)

## O/N=C\O/N=C\c1cnsn1

bond	length (Å)
O1-N2	1.405
N2=C3	1.269
C3-O4	1.355
O4-N5	1.404
N5=C6	1.280
C6-C7	1.461
C7:C8	1.428
C8:N9	1.321
N9:S10	1.625
S10:N11	1.615
N11:C7	1.333

angle	value (degrees)
O1-N2-C3	110.6
N2-C3-O4	122.1
C3-O4-N5	110.3
O4-N5-C6	110.5
N5-C6-C7	129.6
C6-C7-C8	130.7
C6-C7-N11	116.3
C8-C7-N11	112.9
C7-C8-N9	113.3
C8-N9-S10	107.2
N9-S10-N11	99.4
S10-N11-C7	107.2

## C=Cc1ccc(CO)nc1C#Cc1nnco1

bond	length (Å)
C1=C2	1.336
C2-C3	1.466
C3:C4	1.402
C4:C5	1.377
C5:C6	1.400
C6-C7	1.509
C7-O8	1.400
C6:N9	1.323
N9:C10	1.347
C10-C11	1.431
C11#C12	1.208
C12-C13	1.410
C13:N14	1.296
N14:N15	1.396
N15:C16	1.287
C16:O17	1.350
C10:C3	1.400
O17:C13	1.360

angle	value (degrees)
C1-C2-C3	124.9
C2-C3-C4	122.7
C2-C3-C10	121.0
C4-C3-C10	116.3
C3-C4-C5	120.2
C4-C5-C6	118.8
C5-C6-C7	121.6
C5-C6-N9	122.3
C7-C6-N9	116.1
C6-C7-O8	112.3
C6-N9-C10	118.7
N9-C10-C11	115.7
N9-C10-C3	123.7
C11-C10-C3	120.6

## CP(C)c1cscn1

bond	length (Å)
C1-P2	1.837
P2-C3	1.837
P2-C4	1.824
C4:C5	1.367
C5:S6	1.710
S6:C7	1.721
C7:N8	1.299
N8:C4	1.384

angle	value (degrees)
C1-P2-C3	98.9
C1-P2-C4	98.7
C3-P2-C4	98.6
P2-C4-C5	123.4
P2-C4-N8	122.1
C5-C4-N8	114.5
C4-C5-S6	110.6
C5-S6-C7	89.0
S6-C7-N8	115.4
C7-N8-C4	110.5

## CP(C)CO/C=C\Br

bond	length (Å)
C1-P2	1.834
P2-C3	1.834
P2-C4	1.841
C4-O5	1.428
O5-C6	1.348
C6=C7	1.331
C7-Br8	1.875

angle	value (degrees)
C1-P2-C3	99.8
C1-P2-C4	99.2
C3-P2-C4	99.1
P2-C4-O5	111.5
C4-O5-C6	115.0
O5-C6-C7	122.7
C6-C7-Br8	122.0

## COC(=O)C(=S)CO

bond	length (Å)
C1-O2	1.435
O2-C3	1.326
C3=O4	1.207
C3-C5	1.510
C5=S6	1.615
C5-C7	1.502
C7-O8	1.395

angle	value (degrees)
C1-O2-C3	114.2
O2-C3-O4	124.8
O2-C3-C5	113.6
O4-C3-C5	121.6
C3-C5-S6	123.7
C3-C5-C7	113.1
S6-C5-C7	123.2
C5-C7-O8	114.4